Reaction enthalpies from bond strengths, computed (isolated molecules, 298.15 K, bond dissociation enthalpies in kJ/mol, machine-learned potential, ±3 kJ/mol)

NCc1c[nH]c2cc(C(F)(F)F)ccc12 + CCl → C + NC(Cl)c1c[nH]c2cc(C(F)(F)F)ccc12
Broken: H-C in NCc1c[nH]c2cc(C(F)(F)F)ccc12 349.4, C-Cl in CCl 349.7
Formed: H-C in C 438.0, C-Cl in NC(Cl)c1c[nH]c2cc(C(F)(F)F)ccc12 307.8
ΔH = 699.1 - 745.8 = -46.7 kJ/mol